Conformers (computed, isolated molecules, atoms numbered as in the SMILES, hydrogens last, machine-learned potential, ±0.4 kJ/mol)

CC[C@H]1OC[C@H]2C[C@@H](Cl)[C@H]3[C@H](Cl)OCC[C@@]23N1C:

conformer: shape; energy above the lowest (kJ/mol)
1: C1-C2-C3-O4 68°; 0.0
2: C1-C2-C3-O4 69°; 18.7
3: C1-C2-C3-O4 166°; 18.9
4: C1-C2-C3-O4 -63°; 19.0
5: C1-C2-C3-O4 -59°; 24.5

CC[C@H]1OCC[C@H]1C(=O)O:

conformer: shape | energy above the lowest (kJ/mol)
1: C1-C2-C3-O4 64°; C6-C7-C8-O9 24°; C7-C8-O10-H22 -178° | 0.0
2: C1-C2-C3-O4 176°; C6-C7-C8-O9 -150°; C7-C8-O10-H22 178° | 2.4
3: C1-C2-C3-O4 63°; C6-C7-C8-O9 -143°; C7-C8-O10-H22 177° | 2.9
4: C1-C2-C3-O4 -179°; C6-C7-C8-O9 -115°; C7-C8-O10-H22 9°; hydrogen bond O10-H···O4 1.89 Å | 3.5
5: C1-C2-C3-O4 -57°; C6-C7-C8-O9 10°; C7-C8-O10-H22 -180° | 4.7